Electron affinities of radicals, calculated (isolated molecules, 298.15 K, ±0.5 kcal/mol)

| radical | anion | electron affinity (kcal/mol) |
| --- | --- | --- |
| CC(C)(C)C1CCCC([NH])C1 | CC(C)(C)C1CCCC([NH-])C1 | 20.7 |
| [CH2]S(=O)(=O)CC(=O)NCSC | [CH2-]S(=O)(=O)CC(=O)NCSC | 65.2 |
| CSCNC(=O)[CH]S(C)(=O)=O | CSCNC(=O)[CH-]S(C)(=O)=O | 75.2 |
| CSC[N]C(=O)CS(C)(=O)=O | CSC[N-]C(=O)CS(C)(=O)=O | 82.2 |